Electron affinities of radicals (calculated, isolated molecules, 298.15 K, machine-learned potential, ±0.4 kcal/mol)

radical: anion | electron affinity (kcal/mol)
- [C]#CN: [C-]#CN | 46.3
- C#C[NH]: C#C[NH-] | 38.8
- [CH2]C(=O)c1cc(C=C)nc(OC)c1: C=Cc1cc(C([CH2-])=O)cc(OC)n1 | 54.3
- [NH]Cc1cccc(C=CCCl)c1: [NH-]Cc1cccc(C=CCCl)c1 | 28.0
- C=CC(=O)[CH]OC: C=CC(=O)[CH-]OC | 38.7